## Calculated acidities (gas phase, 298.15 K, machine-learned potential, ±0.02 eV)

### O=CCCCC=O

ion formed: atom | deprotonation enthalpy (eV)
O=C[CH-]CCC=O: C | 15.473

### COc1ccc(S(C)(=O)=O)nn1

[CH2-]S(=O)(=O)c1ccc(OC)nn1: C | 15.642

### NNc1ocnc1F

N[N-]c1ocnc1F: N | 15.483
[NH-]Nc1ocnc1F: N | 16.422

### C=CCN(C)C(=O)CS

C=CCN(C)C(=O)C[S-]: S | 14.886
C=CCN(C)C(=O)[CH-]S: C | 15.781

### N#Cn1nc(CN)c(O)c1C#COC[N+](=O)[O-]

N#Cn1nc(CN)c(O)c1C#CO[CH-][N+](=O)[O-]: C | 14.236
N#Cn1nc(CN)c([O-])c1C#COC[N+](=O)[O-]: O | 14.303

### CSc1ccc(C(=O)O)[nH]1

CSc1ccc(C(=O)O)[n-]1: N | 14.551
CSc1ccc(C(=O)[O-])[nH]1: O | 14.582

### OC(=Cc1ccccc1)CC(F)(F)F

[O-]C(=Cc1ccccc1)CC(F)(F)F: O | 14.505